Proton affinities, calculated (gas phase, 298.15 K, machine-learned potential, ±0.5 kcal/mol)

**NC(F)C(=O)OCCl**

ion formed: atom; proton affinity (kcal/mol)
- [NH3+]C(F)C(=O)OCCl: N; 198.9
- NC(F)C(=[OH+])OCCl: O; 190.4

**C#CC1CCC=CC1S**

- C#CC1CCC=CC1[SH2+]: S; 197.6

**CCC(O)C(=O)OCO**

- CCC(O)C(=[OH+])OCO: O; 200.3
- CCC(O)C(=O)[OH+]CO: O; 182.4

**C=Cc1cc(OC)no1**

- C=Cc1cc(OC)[nH+]o1: N; 212.7
- C=Cc1cc([OH+]C)no1: O; 175.4

**CN(C)CCCC1CC1**

- C[NH+](C)CCCC1CC1: N; 235.1